Relaxed molecules, computed positions (Å). Atoms in no particular order

atom	x (Å)	y (Å)	z (Å)
N1	-0.207	-1.559	-0.395
C2	-0.398	-0.577	0.711
O3	-0.460	1.334	-1.141
H4	0.172	-0.945	1.560
P5	0.200	1.087	0.279
O6	-1.152	-2.244	-0.720
H7	-1.456	-0.555	0.945
O8	0.911	-1.614	-0.905
O9	1.724	0.888	-0.015
H10	-1.092	2.058	-1.120
O11	-0.126	2.063	1.303
H12	1.884	0.065	-0.504

SMILES: O=[N+]([O-])CP(=O)(O)O

atom	x (Å)	y (Å)	z (Å)
C1	0.331	2.377	-1.053
H2	-2.034	-0.824	-1.238
H3	-2.086	0.008	1.182
H4	-0.047	3.389	-1.091
C5	-1.025	-1.177	-0.993
C6	1.700	2.147	-0.993
H7	-0.562	-2.990	-1.322
C8	-0.553	1.304	-1.079
O9	-0.786	-2.895	0.619
C10	-0.076	-0.003	-1.039
C11	-1.078	-1.730	0.434
C12	2.183	0.841	-0.963
H13	0.578	1.077	1.714
H14	-2.023	-1.391	2.280
Si15	0.019	-0.065	2.456
H16	-0.464	0.400	3.771
C17	-1.465	-0.811	1.545
H18	3.247	0.660	-0.924
H19	1.045	-1.106	2.645
C20	1.299	-0.230	-0.986
H21	1.667	-1.247	-0.977
H22	-1.620	1.483	-1.138
O23	-0.638	-2.195	-1.870
H24	2.389	2.980	-0.977

SMILES: O=C(C[SiH3])[C@H](O)c1ccccc1

atom	x (Å)	y (Å)	z (Å)
O1	-0.184	-1.824	-2.040
C2	-0.626	0.610	1.709
C3	0.455	1.290	0.855
H4	2.230	0.118	0.307
H5	-0.055	-2.136	-1.133
O6	-1.472	0.358	-1.524
O7	-1.917	0.689	1.172
H8	-0.680	1.048	2.705
O9	0.553	-1.056	0.530
C10	1.161	0.152	0.108
H11	0.630	-0.934	2.594
O12	0.021	0.107	-3.537
H13	1.175	1.813	1.481
H14	-0.895	-1.547	1.895
O15	1.076	0.223	-1.308
P16	-0.253	-0.249	-2.039
H17	0.733	-0.403	-3.931
C18	-0.099	-0.818	1.787
H19	-1.872	0.557	0.210
H20	0.016	2.001	0.161

SMILES: O=P(O)(O)O[C@H]1C[C@@H](O)CO1